Calculated forces (±9 meV/Å), one bond to hydrogen stretched or pressed. Atoms in the order of the SMILES, hydrogens last

molecule	bond	relaxed length (Å)	length (Å)	force on H, away from its neighbour (meV/Å)	energy above the relaxed shape (meV)
O=C(CCO)OC(=O)CCF	C3–H12	1.091	1.309	-3914	524
CCc1cccs1	C1–H9	1.088	1.001	3722	149